## Computed enthalpies of homolysis (gas phase, 298.15 K, some bonds left out, from a machine-learned potential, ±0.6 kcal/mol)

### CP(C)C1CNC(C(=O)O)C1

{"bond": "C-P", "radicals_formed": "[CH3] + C[P]C1CNC(C(=O)O)C1", "enthalpy_of_homolysis_kcal_per_mol": 75.4}
{"bond": "C-P", "radicals_formed": "C[P]C + O=C(O)C1C[CH]CN1", "enthalpy_of_homolysis_kcal_per_mol": 71.6}
{"bond": "C-C", "radicals_formed": "CP(C)C1C[CH]NC1 + O=[C]O", "enthalpy_of_homolysis_kcal_per_mol": 86.6}
{"bond": "C-O", "radicals_formed": "CP(C)C1CNC([C]=O)C1 + [OH]", "enthalpy_of_homolysis_kcal_per_mol": 110.3}
{"bond": "C-H", "radicals_formed": "[CH2]P(C)C1CNC(C(=O)O)C1 + [H]", "enthalpy_of_homolysis_kcal_per_mol": 98.0}
{"bond": "C-H", "radicals_formed": "CP(C)[C]1CNC(C(=O)O)C1 + [H]", "enthalpy_of_homolysis_kcal_per_mol": 93.8}
{"bond": "C-H", "radicals_formed": "CP(C)C1[CH]NC(C(=O)O)C1 + [H]", "enthalpy_of_homolysis_kcal_per_mol": 92.9}
{"bond": "N-H", "radicals_formed": "CP(C)C1C[N]C(C(=O)O)C1 + [H]", "enthalpy_of_homolysis_kcal_per_mol": 95.1}
{"bond": "C-H", "radicals_formed": "CP(C)C1CN[C](C(=O)O)C1 + [H]", "enthalpy_of_homolysis_kcal_per_mol": 78.9}
{"bond": "C-H", "radicals_formed": "CP(C)C1[CH]C(C(=O)O)NC1 + [H]", "enthalpy_of_homolysis_kcal_per_mol": 97.1}

### CSC1CC(c2ccccc2)CCC1=O

{"bond": "C-S", "radicals_formed": "[CH3] + O=C1CCC(c2ccccc2)CC1[S]", "enthalpy_of_homolysis_kcal_per_mol": 75.2}
{"bond": "C-S", "radicals_formed": "C[S] + O=C1[CH]CC(c2ccccc2)CC1", "enthalpy_of_homolysis_kcal_per_mol": 65.2}
{"bond": "C-C", "radicals_formed": "CSC1C[CH]CCC1=O + [c]1ccccc1", "enthalpy_of_homolysis_kcal_per_mol": 102.2}
{"bond": "C-H", "radicals_formed": "[CH2]SC1CC(c2ccccc2)CCC1=O + [H]", "enthalpy_of_homolysis_kcal_per_mol": 94.4}
{"bond": "C-H", "radicals_formed": "CS[C]1CC(c2ccccc2)CCC1=O + [H]", "enthalpy_of_homolysis_kcal_per_mol": 83.7}
{"bond": "C-H", "radicals_formed": "CSC1[CH]C(c2ccccc2)CCC1=O + [H]", "enthalpy_of_homolysis_kcal_per_mol": 97.5}
{"bond": "C-H", "radicals_formed": "CSC1C[C](c2ccccc2)CCC1=O + [H]", "enthalpy_of_homolysis_kcal_per_mol": 88.4}
{"bond": "C-H", "radicals_formed": "CSC1CC(c2[c]cccc2)CCC1=O + [H]", "enthalpy_of_homolysis_kcal_per_mol": 111.8}
{"bond": "C-H", "radicals_formed": "CSC1CC(c2c[c]ccc2)CCC1=O + [H]", "enthalpy_of_homolysis_kcal_per_mol": 112.5}
{"bond": "C-H", "radicals_formed": "CSC1CC(c2cc[c]cc2)CCC1=O + [H]", "enthalpy_of_homolysis_kcal_per_mol": 113.0}
{"bond": "C-H", "radicals_formed": "CSC1CC(c2ccccc2)[CH]CC1=O + [H]", "enthalpy_of_homolysis_kcal_per_mol": 98.5}
{"bond": "C-H", "radicals_formed": "CSC1CC(c2ccccc2)C[CH]C1=O + [H]", "enthalpy_of_homolysis_kcal_per_mol": 93.6}